A distorted molecule, computed positions (Å) and forces (kcal/mol/Å, ±0.2). Atoms in the order of the SMILES, hydrogens last

CC(=O)COC(=O)/C=C/C(=O)O

Energy above the relaxed shape: 48.0 kcal/mol

atom x y z Fx Fy Fz
C1 -3.576 -1.455 -0.795 -1.8 1.3 0.5
C2 -2.280 -0.707 -0.938 0.4 -7.0 1.8
O3 -2.204 0.495 -0.986 0.9 5.5 -0.3
C4 -1.039 -1.584 -1.024 -75.6 -54.9 -46.2
O5 0.062 -0.978 -1.380 108.1 103.1 124.1
C6 0.439 -0.265 0.174 -4.3 -3.3 -13.6
O7 -0.188 -0.481 1.180 16.2 -5.5 -59.6
C8 1.631 0.606 0.073 -5.4 -8.0 -15.3
C9 2.071 1.264 1.145 -3.5 -1.7 3.6
C10 3.263 2.136 1.041 3.8 3.0 -0.3
O11 3.906 2.325 0.043 -1.5 -1.3 0.2
O12 3.553 2.708 2.225 -1.0 -0.9 -0.4
H13 -3.645 -2.255 -1.533 0.4 0.4 0.5
H14 -3.612 -1.915 0.194 -0.6 -0.2 0.1
H15 -4.409 -0.769 -0.908 -0.4 -0.3 0.5
H16 -1.042 -2.297 -0.200 7.5 -0.3 5.4
H17 -1.047 -2.126 -1.968 -42.7 -29.6 -1.5
H18 2.126 0.700 -0.883 -1.4 -1.0 -0.1
H19 1.571 1.176 2.099 0.9 0.8 0.4
H20 4.335 3.256 2.078 -0.3 -0.1 0.1